## Vibrations, calculated (isolated molecules, harmonic)

### OC[C@H]1C=CC2=CC=C[C@@H]21, C9H10O

Harmonic vibrations (cm^-1): 91, 112, 211, 228, 246, 319, 421, 438, 534, 598, 646, 671, 701, 748, 759, 842, 861, 888, 898, 943, 953, 959, 997, 1021, 1044, 1090, 1104, 1127, 1142, 1178, 1193, 1229, 1240, 1286, 1323, 1331, 1364, 1383, 1390, 1427, 1516, 1547, 1589, 1646, 3001, 3008, 3034, 3099, 3176, 3202, 3219, 3219, 3229, 3816
Zero-point energy: 104.7 kcal/mol
Entropy at 298.15 K (vibrations below 60 cm^-1 counted as 60): 375.8 J/(mol K)
Rotational constants (GHz): 2.590, 1.109, 0.871

### S[C@H]1C=CC2=CC=C[C@H]21, C8H8S

Harmonic vibrations (cm^-1): 92, 156, 235, 269, 298, 418, 491, 550, 639, 655, 690, 707, 767, 794, 846, 866, 870, 944, 947, 956, 981, 987, 1007, 1074, 1111, 1120, 1168, 1222, 1251, 1267, 1291, 1328, 1361, 1383, 1552, 1580, 1647, 2690, 3006, 3091, 3206, 3207, 3221, 3228, 3236
Zero-point energy: 83.5 kcal/mol
Entropy at 298.15 K (vibrations below 60 cm^-1 counted as 60): 360.7 J/(mol K)
Rotational constants (GHz): 2.229, 1.432, 1.056

### S[C@H]1C=CC2=CC=C[C@@H]21, C8H8S

Harmonic vibrations (cm^-1): 99, 173, 222, 253, 296, 426, 446, 531, 611, 647, 697, 715, 758, 806, 842, 868, 900, 946, 950, 954, 989, 1010, 1020, 1080, 1114, 1138, 1175, 1200, 1232, 1261, 1288, 1324, 1359, 1382, 1550, 1581, 1648, 2694, 3007, 3059, 3205, 3205, 3221, 3227, 3233
Zero-point energy: 83.4 kcal/mol
Entropy at 298.15 K (vibrations below 60 cm^-1 counted as 60): 361.9 J/(mol K)
Rotational constants (GHz): 2.793, 1.115, 0.829

### C#C[C@H]1[C@H]2[C@H](c3ccccc3)[C@@H]12, C12H10

Harmonic vibrations (cm^-1): 52, 80, 89, 165, 214, 308, 311, 363, 412, 516, 544, 554, 623, 626, 628, 660, 710, 716, 754, 802, 816, 859, 899, 931, 933, 944, 980, 988, 1005, 1018, 1051, 1081, 1087, 1111, 1130, 1165, 1173, 1200, 1221, 1260, 1275, 1326, 1354, 1414, 1437, 1495, 1537, 1633, 1657, 2171, 3113, 3154, 3174, 3176, 3188, 3196, 3208, 3245, 3257, 3465
Zero-point energy: 110.7 kcal/mol
Entropy at 298.15 K (vibrations below 60 cm^-1 counted as 60): 415.0 J/(mol K)
Rotational constants (GHz): 2.932, 0.489, 0.431